Isomers of C14H12N4O4S (computed, isolated molecules, 298.15 K, ±1 kcal/mol):

isomer: enthalpy above the lowest of these (kcal/mol)
- NS(=O)(=O)c1cc(Nc2cc3ccccc3cn2)[nH]c1C(=O)O: 0.0
- NS(=O)(=O)c1ccoc1NC(=O)Nc1cncc2ccccc12: 18.9